**Calculated geometry (gas phase, Å, at the energy minimum)**

48
C19H26N2O
H 0.559 -3.995 0.261
H -0.939 -1.183 3.739
H 0.322 -3.681 2.675
H -1.766 -1.517 -1.652
C -0.571 -0.842 0.809
C 1.087 4.809 -2.583
N 2.097 3.426 0.541
H -1.379 -2.740 1.204
H -3.472 -0.498 2.463
H -0.993 4.409 -2.088
H -1.027 -3.094 -3.333
O 0.775 0.149 2.540
H 0.475 -3.422 -2.481
C 1.438 3.785 -0.550
C 1.671 2.287 1.106
C -0.021 1.900 -0.555
H 1.850 -2.363 -1.123
H -2.153 0.691 0.429
C -0.092 3.846 -2.341
C 0.048 -1.320 -0.529
H -0.307 3.232 -3.212
H 2.190 1.973 2.001
C -1.578 -1.533 2.932
C 0.637 1.484 0.623
H -2.218 -2.322 3.326
H -1.315 -2.990 -0.832
H 2.044 -1.331 0.271
H 0.214 -1.846 -3.222
C 0.384 3.069 -1.143
H 1.794 4.368 -3.293
H -0.824 1.321 -0.986
C -2.023 -0.308 0.839
C -2.399 -0.366 2.332
H -2.655 -0.988 0.267
C 1.187 -3.238 0.741
C 1.364 -2.048 -0.199
H 0.325 -0.454 -1.133
C -0.274 -2.657 -2.678
N 1.691 4.938 -1.254
H 0.768 5.777 -2.961
H 2.155 -3.707 0.923
H 2.611 5.335 -1.163
C -0.736 -2.049 1.762
H 1.230 -2.175 2.625
C -0.912 -2.145 -1.391
C 0.322 0.251 1.414
C 0.545 -2.807 2.060
H -2.129 0.571 2.817
SMILES: CC[C@@H]1CCC[C@H]2CCC[C@@]21C(=O)c1cnc2c(c1)CCN2

49
C18H28N2O
H -0.804 -0.958 -1.137
H -0.024 2.062 0.628
C -0.414 1.647 -2.436
H 2.566 3.363 -1.774
H 2.985 1.959 0.258
C 0.514 2.830 -2.082
H -1.066 2.006 -3.236
H 4.448 -1.756 3.427
C -0.785 -0.068 -0.493
H -0.702 -2.907 0.318
H -2.002 -1.283 2.566
H -0.805 -3.437 1.989
H -1.837 0.643 1.221
H 2.319 1.662 -2.005
C -1.305 -1.348 1.726
H 0.675 3.380 -3.011
C -1.270 -2.795 1.241
H -4.648 0.076 -1.201
H 1.214 -1.942 -0.104
H -0.026 3.518 -1.423
N 4.298 -3.768 2.694
C 2.001 2.370 0.022
H 1.155 0.321 -1.126
H -3.064 -1.612 -0.404
H -2.588 -0.154 -2.559
C 1.430 -1.000 0.389
H -2.272 -3.178 1.057
N 3.640 -4.349 1.800
C 0.906 1.495 0.629
H -3.883 1.312 -0.217
O 2.812 -3.367 1.153
C -3.134 -0.668 0.143
H 2.649 -0.102 1.871
H -3.091 1.529 -2.521
H 1.120 1.298 1.681
C -1.747 -0.312 0.687
C 3.992 -2.430 2.728
C -2.706 0.715 -1.903
H 1.957 3.355 0.491
C -3.691 0.398 -0.787
C -1.342 1.108 -1.333
H -0.329 -1.072 2.125
C 0.694 0.191 -0.143
H -3.817 -0.839 0.979
C 1.905 2.539 -1.500
C 3.063 -2.204 1.759
H 0.170 0.836 -2.883
H -1.534 1.941 -0.646
C 2.370 -1.004 1.343
SMILES: CC[C@@H]1CCC[C@@H]2CCCCC[C@@H](/C=C/c3cnno3)[C@H]21

49
C18H28N2O
H 3.707 -1.978 -1.885
C 1.401 2.934 -0.687
C 0.941 -2.989 -1.175
H 1.970 -2.861 -3.050
H -3.106 1.571 0.843
H -2.880 2.891 -0.296
H -3.959 -0.393 2.665
H -1.021 -2.100 -1.234
C -0.556 1.341 -0.359
C 1.868 0.510 -0.247
H -0.639 1.573 0.709
C -1.952 -0.475 3.609
H -0.697 3.428 -0.869
C -0.266 -2.347 -0.481
H 2.268 1.564 -2.089
H -4.035 1.614 -0.658
H -0.062 2.413 -2.151
N -2.839 -0.139 5.616
H 1.678 -3.278 -0.421
C 2.835 -1.320 -1.870
H 3.019 -0.572 -2.645
C -3.306 -0.353 3.516
C -0.027 2.589 -1.070
H -2.106 -0.882 0.986
H 1.458 3.154 0.383
C -0.878 -0.692 2.659
C -3.059 1.819 -0.219
O -1.620 -0.348 4.897
C -1.957 1.025 -0.908
C 2.838 -0.652 -0.492
C 0.025 -1.098 0.363
H 2.700 -1.424 0.266
H 1.728 3.831 -1.216
H -1.960 1.243 -1.980
C 1.618 -2.169 -2.283
H 0.320 -0.151 -1.566
H 0.125 -0.690 3.067
C -1.084 -0.872 1.349
H 3.847 -0.265 -0.321
H 0.584 -3.922 -1.613
H 0.866 -1.554 -2.780
C 0.398 0.145 -0.517
H -0.712 -3.104 0.170
C 2.304 1.756 -1.011
H 1.937 0.759 0.822
H 0.897 -1.323 0.980
H 3.344 1.982 -0.764
N -3.781 -0.150 4.785
H -2.177 -0.039 -0.831
SMILES: CC[C@@H]1CCC[C@@H]2CCCCC[C@H](/C=C/c3cnno3)[C@H]21